**Bond lengths and angles (computed, isolated molecules, atoms numbered as in the SMILES, hydrogens last)**

C#CCC[P@@H]CF

| bond | length (Å) |
| --- | --- |
| C1#C2 | 1.206 |
| C2-C3 | 1.463 |
| C3-C4 | 1.532 |
| C4-P5 | 1.851 |
| P5-C6 | 1.842 |
| C6-F7 | 1.392 |

| angle | value (degrees) |
| --- | --- |
| C1-C2-C3 | 179.4 |
| C2-C3-C4 | 113.2 |
| C3-C4-P5 | 113.0 |
| C4-P5-C6 | 101.3 |
| P5-C6-F7 | 113.4 |

C#CCC[P@@H]S(C)(=O)=O

| bond | length (Å) |
| --- | --- |
| C1#C2 | 1.205 |
| C2-C3 | 1.461 |
| C3-C4 | 1.533 |
| C4-P5 | 1.844 |
| P5-S6 | 2.173 |
| S6-C7 | 1.769 |
| S6=O8 | 1.442 |
| S6=O9 | 1.439 |

| angle | value (degrees) |
| --- | --- |
| C1-C2-C3 | 178.1 |
| C2-C3-C4 | 112.2 |
| C3-C4-P5 | 117.3 |
| C4-P5-S6 | 95.6 |
| P5-S6-C7 | 103.1 |
| P5-S6-O8 | 105.6 |
| P5-S6-O9 | 112.2 |
| C7-S6-O8 | 107.9 |
| C7-S6-O9 | 107.4 |
| O8-S6-O9 | 119.4 |

C#CC[P@@H]C(C)C

| bond | length (Å) |
| --- | --- |
| C1#C2 | 1.206 |
| C2-C3 | 1.454 |
| C3-P4 | 1.864 |
| P4-C5 | 1.850 |
| C5-C6 | 1.525 |
| C5-C7 | 1.526 |

| angle | value (degrees) |
| --- | --- |
| C1-C2-C3 | 177.7 |
| C2-C3-P4 | 115.1 |
| C3-P4-C5 | 101.4 |
| P4-C5-C6 | 109.9 |
| P4-C5-C7 | 108.8 |
| C6-C5-C7 | 111.1 |

C#CC[P@@H]C1CC1

| bond | length (Å) |
| --- | --- |
| C1#C2 | 1.206 |
| C2-C3 | 1.454 |
| C3-P4 | 1.862 |
| P4-C5 | 1.809 |
| C5-C6 | 1.511 |
| C6-C7 | 1.495 |
| C7-C5 | 1.509 |

| angle | value (degrees) |
| --- | --- |
| C1-C2-C3 | 177.8 |
| C2-C3-P4 | 114.6 |
| C3-P4-C5 | 100.4 |
| P4-C5-C6 | 117.0 |
| P4-C5-C7 | 117.6 |
| C6-C5-C7 | 59.3 |
| C5-C6-C7 | 60.3 |
| C6-C7-C5 | 60.4 |

C#CC[P@@H]C=C

| bond | length (Å) |
| --- | --- |
| C1#C2 | 1.206 |
| C2-C3 | 1.454 |
| C3-P4 | 1.865 |
| P4-C5 | 1.814 |
| C5=C6 | 1.335 |

| angle | value (degrees) |
| --- | --- |
| C1-C2-C3 | 177.9 |
| C2-C3-P4 | 114.8 |
| C3-P4-C5 | 100.2 |
| P4-C5-C6 | 120.5 |

C#CCPCC#C

| bond | length (Å) |
| --- | --- |
| C1#C2 | 1.206 |
| C2-C3 | 1.453 |
| C3-P4 | 1.861 |
| P4-C5 | 1.859 |
| C5-C6 | 1.456 |
| C6#C7 | 1.206 |

| angle | value (degrees) |
| --- | --- |
| C1-C2-C3 | 177.2 |
| C2-C3-P4 | 114.5 |
| C3-P4-C5 | 99.1 |
| P4-C5-C6 | 109.8 |
| C5-C6-C7 | 177.0 |